## Calculated isomers (isolated molecules, 298.15 K)

### C10H16N2O (±0.02 eV)

| isomer | relative enthalpy (eV) |
| --- | --- |
| C#C[C@@H]1C[C@@H](NN)[C@H](C(=O)CC)C1 | 3.350 |
| CCOCCc1c(C)ncnc1C | 0.889 |
| CN(C)CNc1cccc(CO)c1 | 1.433 |
| CN(C)c1cccc(OCCN)c1 | 1.571 |
| CCOc1ccnc(CN(C)C)c1 | 1.469 |
| CC#C[C@@H](N)C(=O)NCC1CCC1 | 2.739 |
| CC(=O)Nc1ccc(C(C)(C)C)[nH]1 | 0.000 |
| C=CC[C@@H](C=C)N/C=C\NC(C)=O | 2.034 |
| C[C@@H]([C@H]1CCCOC1)n1cccn1 | 1.463 |
| C[N+](C)([O-])CCc1ccc(N)cc1 | 2.972 |
| CCc1cc(C(C)C)nc(CO)n1 | 0.353 |
| c1coc(NCC2CCCCC2)n1 | 0.827 |

### C12H17N (±0.01 eV)

| isomer | relative enthalpy (eV) |
| --- | --- |
| c1[nH]cc2c1C[C@@H]1CCCCC[C@H]21 | 0.000 |
| c1[nH]cc2c1C[C@@H]1CCCCC[C@@H]21 | 0.001 |

### C8H12BNO3S (±0.01 eV)

| isomer | relative enthalpy (eV) |
| --- | --- |
| CO/C(CB(O)O)=N/Cc1cccs1 | 0.000 |
| CO/C(CB(O)O)=N\Cc1cccs1 | 0.021 |

### C7H7Cl2N (±0.02 eV)

| isomer | relative enthalpy (eV) |
| --- | --- |
| NCc1ccc(Cl)c(Cl)c1 | 0.142 |
| ClCNc1cccc(Cl)c1 | 0.000 |

### C14H16O4 (±0.012 eV)

| isomer | relative enthalpy (eV) |
| --- | --- |
| C=CO[C@@H](/C=C\C(=O)OC)c1ccc(OC)cc1 | 0.026 |
| C=CO[C@@H](/C=C/C(=O)OC)c1ccc(OC)cc1 | 0.000 |

### C4H9BO3 (±0.016 eV)

| isomer | relative enthalpy (eV) |
| --- | --- |
| C=C[C@@H](O)CB(O)O | 0.001 |
| C/C(=C/B(O)O)CO | 0.000 |

### C11H22N4O3 (±0.03 eV)

| isomer | relative enthalpy (eV) |
| --- | --- |
| CN(C)CC(C)(C)[C@@H]1[C@@H]([N+](=O)[O-])CCN1/C=N/O | 3.384 |
| CO[C@@H]1CO[C@@]23CC[C@@H](NO)N[C@H]2CCN[C@@]13N | 0.899 |
| NC[C@@H]1C[C@H]2CC[C@@]2(N(NCCO)C(N)=O)CO1 | 0.000 |

### C6H10O2 (±0.016 eV)

| isomer | relative enthalpy (eV) |
| --- | --- |
| C=C[C@@H]1CO[C@@H](O)C1 | 0.000 |
| C=CCC(=O)COC | 0.589 |
| C=C/C=C(\O)COC | 0.727 |